Calculated conformers (isolated molecules, atoms numbered as in the SMILES, hydrogens last, ±0.4 kJ/mol)

O=C(Nc1ccccc1)Nc1ccc(F)cc1

conformer	shape	ΔE (kJ/mol)
1	O1-C2-N3-C4 175°; C2-N3-C4-C5 -124°; O1-C2-N10-C11 2°; C2-N10-C11-C12 -174°	0.0
2	O1-C2-N3-C4 1°; C2-N3-C4-C5 9°; O1-C2-N10-C11 173°; C2-N10-C11-C12 -115°	1.2
3	O1-C2-N3-C4 -1°; C2-N3-C4-C5 0°; O1-C2-N10-C11 0°; C2-N10-C11-C12 1°	3.5
4	O1-C2-N3-C4 -154°; C2-N3-C4-C5 25°; O1-C2-N10-C11 -150°; C2-N10-C11-C12 -156°	11.2

O=C(Nc1ccccc1)Nc1ccco1

conformer	shape	ΔE (kJ/mol)
1	O1-C2-N3-C4 0°; C2-N3-C4-C5 -179°; O1-C2-N10-C11 164°; C2-N10-C11-C12 89°	0.0
2	O1-C2-N3-C4 176°; C2-N3-C4-C5 -126°; O1-C2-N10-C11 0°; C2-N10-C11-C12 3°	5.5
3	O1-C2-N3-C4 -1°; C2-N3-C4-C5 1°; O1-C2-N10-C11 -179°; C2-N10-C11-C12 178°	5.9
4	O1-C2-N3-C4 0°; C2-N3-C4-C5 -179°; O1-C2-N10-C11 -1°; C2-N10-C11-C12 1°	7.2
5	O1-C2-N3-C4 -153°; C2-N3-C4-C5 -155°; O1-C2-N10-C11 -151°; C2-N10-C11-C12 38°	14.6

O=C(Nc1ccccc1)Nc1cccs1

conformer	shape	ΔE (kJ/mol)
1	O1-C2-N3-C4 -1°; C2-N3-C4-C5 -173°; O1-C2-N10-C11 171°; C2-N10-C11-C12 83°	0.0
2	O1-C2-N3-C4 176°; C2-N3-C4-C5 -123°; O1-C2-N10-C11 0°; C2-N10-C11-C12 -177°	5.0
3	O1-C2-N3-C4 0°; C2-N3-C4-C5 1°; O1-C2-N10-C11 -1°; C2-N10-C11-C12 -179°	7.5
4	O1-C2-N3-C4 0°; C2-N3-C4-C5 179°; O1-C2-N10-C11 0°; C2-N10-C11-C12 -1°	12.0
5	O1-C2-N3-C4 0°; C2-N3-C4-C5 179°; O1-C2-N10-C11 -179°; C2-N10-C11-C12 180°	19.0

O=C(Nc1ccco1)N[N+](=O)[O-]

conformer	shape	ΔE (kJ/mol)
1	O1-C2-N3-C4 0°; C2-N3-C4-C5 0°; O1-C2-N9-N10 -179°; C2-N9-N10-O11 179°; hydrogen bond N3-H···O12 1.91 Å	0.0
2	O1-C2-N3-C4 0°; C2-N3-C4-C5 -179°; O1-C2-N9-N10 -179°; C2-N9-N10-O11 -1°; hydrogen bond N3-H···O11 1.86 Å	19.1

O=C(Nc1ccco1)Nc1ccco1

conformer	shape	ΔE (kJ/mol)
1	O1-C2-N3-C4 -165°; C2-N3-C4-C5 -87°; O1-C2-N9-C10 0°; C2-N9-C10-C11 1°	0.0
2	O1-C2-N3-C4 0°; C2-N3-C4-C5 0°; O1-C2-N9-C10 179°; C2-N9-C10-C11 -179°	4.9
3	O1-C2-N3-C4 0°; C2-N3-C4-C5 0°; O1-C2-N9-C10 -1°; C2-N9-C10-C11 0°	6.5
4	O1-C2-N3-C4 155°; C2-N3-C4-C5 -45°; O1-C2-N9-C10 156°; C2-N9-C10-C11 -45°	12.2
5	O1-C2-N3-C4 -1°; C2-N3-C4-C5 -180°; O1-C2-N9-C10 -179°; C2-N9-C10-C11 180°	27.9

O=C(Nc1ccco1)Nc1cccs1

conformer	shape	ΔE (kJ/mol)
1	O1-C2-N3-C4 -165°; C2-N3-C4-C5 -91°; O1-C2-N9-C10 1°; C2-N9-C10-C11 -3°	0.0
2	O1-C2-N3-C4 -180°; C2-N3-C4-C5 180°; O1-C2-N9-C10 0°; C2-N9-C10-C11 180°	1.0
3	O1-C2-N3-C4 2°; C2-N3-C4-C5 -3°; O1-C2-N9-C10 1°; C2-N9-C10-C11 179°	3.4
4	O1-C2-N3-C4 179°; C2-N3-C4-C5 -178°; O1-C2-N9-C10 0°; C2-N9-C10-C11 0°	5.0
5	O1-C2-N3-C4 0°; C2-N3-C4-C5 0°; O1-C2-N9-C10 0°; C2-N9-C10-C11 0°	7.4